Electron affinities of radicals (computed, gas phase, 298.15 K, ±2 kJ/mol):

radical: anion | electron affinity (kJ/mol)
CCC=N[CH]C(=O)OC: CCC=N[CH-]C(=O)OC | 167.1
[CH2]C(=O)NCP(C)(C)=O: [CH2-]C(=O)NCP(C)(C)=O | 185.0
[O]CCc1c[nH]cn1: [O-]CCc1c[nH]cn1 | 189.1
OCCC1=C[N]C=N1: OCCc1c[n-]cn1 | 275.7
CC(=O)[N]CP(C)(C)=O: CC(=O)[N-]CP(C)(C)=O | 302.3